## Computed bond strengths (gas phase, 298.15 K, ±0.4 kcal/mol)

### NC(CO)OC(F)(F)F

| bond | radicals formed | bond dissociation enthalpy (kcal/mol) |
| --- | --- | --- |
| C-C | N[CH]OC(F)(F)F + [CH2]O | 88.9 |
| C-N | [NH2] + OC[CH]OC(F)(F)F | 94.9 |
| C-O | [CH2]C(N)OC(F)(F)F + [OH] | 96.4 |
| C-H | NC([CH]O)OC(F)(F)F + [H] | 97.9 |
| C-H | N[C](CO)OC(F)(F)F + [H] | 98.4 |
| C-O | N[CH]CO + [O]C(F)(F)F | 99.4 |
| C-O | NC([O])CO + F[C](F)F | 105.1 |
| N-H | [NH]C(CO)OC(F)(F)F + [H] | 105.2 |
| O-H | NC(C[O])OC(F)(F)F + [H] | 107.2 |
| C-F | NC(CO)O[C](F)F + [F] | 128.0 |

### NC(CS)C(=O)O

| bond | radicals formed | bond dissociation enthalpy (kcal/mol) |
| --- | --- | --- |
| C-C | N[CH]C(=O)O + [CH2]S | 65.9 |
| C-S | [CH2]C(N)C(=O)O + [SH] | 77.3 |
| C-H | N[C](CS)C(=O)O + [H] | 80.0 |
| C-N | [NH2] + O=C(O)[CH]CS | 82.2 |
| C-C | N[CH]CS + O=[C]O | 85.2 |
| S-H | NC(C[S])C(=O)O + [H] | 88.4 |
| C-H | NC([CH]S)C(=O)O + [H] | 96.5 |
| N-H | [NH]C(CS)C(=O)O + [H] | 104.0 |
| C-O | NC([C]=O)CS + [OH] | 109.7 |
| O-H | NC(CS)C([O])=O + [H] | 110.2 |

### NC(Cl)CC(F)F

| bond | radicals formed | bond dissociation enthalpy (kcal/mol) |
| --- | --- | --- |
| C-Cl | N[CH]CC(F)F + [Cl] | 82.0 |
| C-C | N[CH]Cl + [CH2]C(F)F | 89.3 |
| C-N | [NH2] + FC(F)C[CH]Cl | 89.5 |
| C-H | N[C](Cl)CC(F)F + [H] | 94.8 |
| C-C | [CH2]C(N)Cl + F[CH]F | 95.2 |
| C-H | NC(Cl)[CH]C(F)F + [H] | 102.0 |
| C-H | NC(Cl)C[C](F)F + [H] | 102.5 |
| N-H | [NH]C(Cl)CC(F)F + [H] | 104.4 |
| C-F | NC(Cl)C[CH]F + [F] | 121.2 |

### NC(Cl)CO

| bond | radicals formed | bond dissociation enthalpy (kcal/mol) |
| --- | --- | --- |
| C-Cl | N[CH]CO + [Cl] | 84.1 |
| C-C | N[CH]Cl + [CH2]O | 86.5 |
| C-N | [NH2] + OC[CH]Cl | 91.8 |
| C-H | NC(Cl)[CH]O + [H] | 95.9 |
| C-O | [CH2]C(N)Cl + [OH] | 96.1 |
| C-H | N[C](Cl)CO + [H] | 96.1 |
| N-H | [NH]C(Cl)CO + [H] | 104.6 |
| O-H | NC(Cl)C[O] + [H] | 107.7 |